# Enthalpies of isomers (computed, gas phase, 298.15 K)

## C10H20O2Si (±0.01 eV)

{"isomer": "COC[C@@H]1CC[C@@H]([Si](C)(C)C)C1=O", "enthalpy_above_the_lowest_of_these_ev": 0.036}
{"isomer": "COC[C@@H]1CC[C@H]([Si](C)(C)C)C1=O", "enthalpy_above_the_lowest_of_these_ev": 0.000}

## C10H16N2 (±0.02 eV)

{"isomer": "C=C[C@@H](N/C=C\\C#CC)N(C)C", "enthalpy_above_the_lowest_of_these_ev": 3.479}
{"isomer": "CN(C)c1ccccc1N(C)C", "enthalpy_above_the_lowest_of_these_ev": 1.319}
{"isomer": "CN(C)c1cccc(N(C)C)c1", "enthalpy_above_the_lowest_of_these_ev": 1.244}
{"isomer": "CC(C)(C)c1c[nH]c(C2CC2)n1", "enthalpy_above_the_lowest_of_these_ev": 0.775}
{"isomer": "NCCCc1cccc(CN)c1", "enthalpy_above_the_lowest_of_these_ev": 0.468}
{"isomer": "CC(C)c1ccnc(C(C)C)n1", "enthalpy_above_the_lowest_of_these_ev": 0.000}

## C7H4ClN3 (±0.02 eV)

{"isomer": "Clc1nncc2ncccc12", "enthalpy_above_the_lowest_of_these_ev": 0.839}
{"isomer": "Clc1ncc2ccncc2n1", "enthalpy_above_the_lowest_of_these_ev": 0.000}

## C7H8Br2O (±0.02 eV)

{"isomer": "CC(C)c1oc(Br)cc1Br", "enthalpy_above_the_lowest_of_these_ev": 0.252}
{"isomer": "BrCC[C@@H](Br)c1ccco1", "enthalpy_above_the_lowest_of_these_ev": 0.000}

## C17H28F3NO2 (±0.014 eV)

{"isomer": "FC(F)(F)O[C@@H]1CCCC[C@@H]1OCC[C@@]12CCCC[C@H]1NCC2", "enthalpy_above_the_lowest_of_these_ev": 0.111}
{"isomer": "FC(F)(F)O[C@@H]1CCCC[C@H]1OCC[C@@]12CCCC[C@@H]1NCC2", "enthalpy_above_the_lowest_of_these_ev": 0.048}
{"isomer": "FC(F)(F)O[C@@H]1CCCC[C@@H]1OCC[C@]12CCCC[C@H]1NCC2", "enthalpy_above_the_lowest_of_these_ev": 0.034}
{"isomer": "FC(F)(F)O[C@@H]1CCCC[C@@H]1OCC[C@@]12CCCC[C@@H]1NCC2", "enthalpy_above_the_lowest_of_these_ev": 0.000}

## C12H21BBrClN6O2 (±0.014 eV)

{"isomer": "OB(O)[C@@]1(CNc2nn[nH]n2)CC[C@@H]2CNC[C@@H](Br)[C@@H]2C[C@@H]1Cl", "enthalpy_above_the_lowest_of_these_ev": 0.260}
{"isomer": "OB(O)[C@@]1(CNc2nn[nH]n2)CC[C@@H]2CNC[C@@H](Br)[C@@H]2C[C@H]1Cl", "enthalpy_above_the_lowest_of_these_ev": 0.040}
{"isomer": "OB(O)[C@@]1(CNc2nn[nH]n2)CC[C@H]2CNC[C@@H](Br)[C@@H]2C[C@@H]1Cl", "enthalpy_above_the_lowest_of_these_ev": 0.004}
{"isomer": "OB(O)[C@@]1(CNc2nn[nH]n2)CC[C@@H]2CNC[C@H](Br)[C@H]2C[C@@H]1Cl", "enthalpy_above_the_lowest_of_these_ev": 0.000}

## C7H7NO3S (±0.01 eV)

{"isomer": "O=C(O)/C(Cc1cccs1)=N\\O", "enthalpy_above_the_lowest_of_these_ev": 0.151}
{"isomer": "O=C(O)/C(Cc1cccs1)=N/O", "enthalpy_above_the_lowest_of_these_ev": 0.000}

## C16H22OS (±0.012 eV)

{"isomer": "c1ccc(SC[C@@H]2CCC[C@H]3CCCO[C@H]32)cc1", "enthalpy_above_the_lowest_of_these_ev": 0.210}
{"isomer": "c1ccc(SC[C@@H]2CCC[C@@H]3CCCO[C@@H]32)cc1", "enthalpy_above_the_lowest_of_these_ev": 0.180}
{"isomer": "c1ccc(SC[C@@H]2CCC[C@@H]3CCCO[C@H]32)cc1", "enthalpy_above_the_lowest_of_these_ev": 0.142}
{"isomer": "c1ccc(SC[C@@H]2CCC[C@H]3CCCO[C@@H]32)cc1", "enthalpy_above_the_lowest_of_these_ev": 0.000}